Electron affinities of radicals, calculated (isolated molecules, 298.15 K, ±2 kJ/mol)

| radical | anion | electron affinity (kJ/mol) |
| --- | --- | --- |
| COC(O)([S])CC1CC1 | COC(O)([S-])CC1CC1 | 264.5 |